**Conformers of CS(=O)(=O)[C@H](OC(=O)C1CCCCC1)Sc1nc[nH]n1 (calculated, isolated molecules, atoms numbered as in the SMILES, hydrogens last, machine-learned potential, ±0.4 kJ/mol)**

| conformer | shape | ΔE (kJ/mol) |
| --- | --- | --- |
| 1 | C1-S2-C5-O6 61°; S2-C5-O6-C7 111°; C5-O6-C7-O8 5°; O6-C7-C9-C10 53°; S2-C5-S15-C16 -76°; C7 on C9 axial | 0.0 |
| 2 | C1-S2-C5-O6 170°; S2-C5-O6-C7 144°; C5-O6-C7-O8 -4°; O6-C7-C9-C10 46°; S2-C5-S15-C16 52°; C7 on C9 equatorial | 1.6 |
| 3 | C1-S2-C5-O6 61°; S2-C5-O6-C7 109°; C5-O6-C7-O8 7°; O6-C7-C9-C10 -63°; S2-C5-S15-C16 -78°; C7 on C9 equatorial | 2.0 |
| 4 | C1-S2-C5-O6 -175°; S2-C5-O6-C7 109°; C5-O6-C7-O8 8°; O6-C7-C9-C10 73°; S2-C5-S15-C16 -111°; C7 on C9 equatorial | 2.2 |
| 5 | C1-S2-C5-O6 -179°; S2-C5-O6-C7 150°; C5-O6-C7-O8 -1°; O6-C7-C9-C10 -68°; S2-C5-S15-C16 -115°; C7 on C9 equatorial | 2.9 |